Computed enthalpies of isomers (isolated molecules, 298.15 K):

C9H7FO2 (±0.9 kJ/mol)

isomer,relative enthalpy (kJ/mol)
O=C(O)/C=C\c1ccc(F)cc1,20.4
O=C(O)/C=C/c1ccc(F)cc1,0.0

C6H8BNO3 (±0.9 kJ/mol)

isomer,relative enthalpy (kJ/mol)
OB(O)[C@H]1N[C@H]1c1ccco1,6.8
OB(O)[C@H]1N[C@@H]1c1ccco1,0.0

C8H17N3O5S (±3 kJ/mol)

isomer,relative enthalpy (kJ/mol)
CN[C@H]1[C@@H](S(C)(=O)=O)[C@H]([N+](=O)[O-])CC[C@H]1NO,31.4
NS(=O)(=O)[C@H]1CCC[C@@H]([N+](=O)[O-])[C@H](NO)CC1,0.0

C12H19NO4 (±3 kJ/mol)

isomer,relative enthalpy (kJ/mol)
CO[C@H]1CC[C@@H](OCc2cnco2)C[C@@H]1OC,290.0
COC(=O)O[C@H]1NC[C@H](C=O)[C@H]2CC[C@@H](C)[C@H]21,95.8
CC(=O)N[C@H]1CCC[C@]2(O)COC[C@H](C=O)[C@@H]12,79.3
O=C(O)[C@H]1CCCC[C@]2(C(=O)O)NCCC[C@H]12,0.0

C6H8FN3O2 (±0.9 kJ/mol)

isomer,relative enthalpy (kJ/mol)
N#C[C@]1(C=O)NC[C@H](F)[C@H]1NO,7.3
N#C[C@]1(C=O)NC[C@@H](F)[C@H]1NO,5.7
N#C[C@]1(C=O)NC[C@@H](F)[C@@H]1NO,5.0
N#C[C@]1(C=O)NC[C@H](F)[C@@H]1NO,0.0

C10H13OPS (±1 kJ/mol)

isomer,relative enthalpy (kJ/mol)
CP(C)CC(=O)/C=C\c1cccs1,18.4
CP(C)CC(=O)/C=C/c1cccs1,0.0

C14H20 (±1 kJ/mol)

isomer,relative enthalpy (kJ/mol)
CCc1cccc(/C=C\C(C)(C)C)c1,23.1
CCc1cccc(/C=C/C(C)(C)C)c1,0.0

C9H15F2N (±0.9 kJ/mol)

isomer,relative enthalpy (kJ/mol)
FC(F)[C@H]1CN[C@H]2CCC[C@@H]2C1,12.8
FC(F)[C@H]1CN[C@H]2CCC[C@H]2C1,11.3
FC(F)[C@H]1CN[C@@H]2CCC[C@H]2C1,5.2
FC(F)[C@H]1CN[C@@H]2CCC[C@@H]2C1,0.0